One bond to hydrogen stretched or pressed: calculated positions (Å) and forces (kJ/mol/Å, ±0.9); atoms in the order of the SMILES, hydrogens last

molecule	bond	relaxed length (Å)	length (Å)	force on H, away from its neighbour (kJ/mol/Å)	energy above the relaxed shape (kJ/mol)
C#C[C@H]1C(=O)NC(=O)[C@@H]1c1ccncc1	C9–H19	1.093	1.006	350.8	14.0
N#C[C@](N)(CO)CCc1ccccc1	C8–H23	1.090	0.959	614.3	35.4
C=C(C)[S@](C)=O	C5–H12	1.088	1.197	-258.9	15.5
CC[C@H](O)/C=C\C(=O)[Si](C)(C)C	C1–H14	1.087	1.305	-388.6	51.8
NCCC[C@H](Cl)CCO	C4–H17	1.095	0.964	596.8	34.3
OB(O)[C@H]1C=CCOO1	C4–H12	1.093	1.005	357.3	14.5
C#CC/C(=N\CCOC)OC	C7–H17	1.096	1.008	343.3	13.8

C#C[C@H]1C(=O)NC(=O)[C@@H]1c1ccncc1

atom x y z Fx Fy Fz
C1 -3.530 0.183 -0.512 4.1 -0.2 2.3
C2 -2.514 0.251 0.130 -2.2 -1.3 -2.2
C3 -1.271 0.297 0.881 5.3 7.5 2.8
C4 -1.448 -0.019 2.370 -2.2 1.4 3.4
O5 -2.313 0.367 3.106 2.1 -1.1 -2.2
N6 -0.371 -0.808 2.733 2.1 -1.8 -2.1
C7 0.452 -1.196 1.689 -0.2 8.4 6.5
O8 1.462 -1.836 1.808 2.4 -2.9 -0.4
C9 -0.192 -0.703 0.400 151.6 263.2 131.2
C10 0.752 -0.129 -0.617 5.0 5.4 3.8
C11 0.377 -0.090 -1.956 -2.0 -1.1 -2.5
C12 1.226 0.509 -2.878 -0.9 -1.3 2.0
N13 2.401 1.056 -2.558 0.1 0.7 -0.6
C14 2.753 1.009 -1.272 3.1 0.4 1.5
C15 1.976 0.434 -0.272 0.0 0.9 -1.2
H16 -4.433 0.134 -1.067 -2.2 0.2 -1.0
H17 -0.859 1.310 0.842 -1.9 -1.5 0.0
H18 -0.207 -1.094 3.685 -0.3 0.0 0.5
H19 -0.657 -1.503 0.005 -162.7 -277.3 -140.4
H20 -0.565 -0.513 -2.279 0.5 0.4 -0.2
H21 0.951 0.550 -3.924 0.2 0.1 -0.7
H22 3.711 1.449 -1.025 -1.7 -0.8 -0.6
H23 2.339 0.413 0.745 0.2 0.6 0.1

N#C[C@](N)(CO)CCc1ccccc1

atom x y z Fx Fy Fz
N1 2.601 -1.349 -1.257 -1.3 1.8 1.5
C2 2.237 -0.535 -0.518 0.9 -2.1 -4.2
C3 1.778 0.488 0.455 -0.6 -0.9 3.0
N4 2.893 1.111 1.152 0.7 -0.6 0.2
C5 0.943 -0.235 1.524 -1.0 1.1 2.0
O6 1.722 -1.189 2.222 -0.3 1.8 0.6
C7 0.985 1.588 -0.267 -5.6 8.5 6.7
C8 0.052 1.151 -1.402 -311.9 269.4 413.9
C9 -1.078 0.257 -0.971 -9.7 1.4 7.4
C10 -2.107 0.756 -0.171 -1.1 0.8 1.5
C11 -3.126 -0.074 0.279 0.2 1.7 -0.7
C12 -3.133 -1.421 -0.070 -1.3 -4.8 0.1
C13 -2.121 -1.927 -0.879 -2.0 0.7 0.5
C14 -1.102 -1.092 -1.328 2.5 5.0 -0.2
H15 3.343 0.424 1.745 -0.3 0.4 -0.3
H16 3.581 1.458 0.496 0.2 0.3 0.0
H17 0.056 -0.686 1.085 0.1 -0.3 -0.2
H18 0.644 0.517 2.253 0.9 -0.8 -1.2
H19 1.793 -1.977 1.678 0.1 -1.3 -1.1
H20 1.716 2.289 -0.676 -0.6 -0.9 -0.2
H21 0.431 2.132 0.500 2.4 -0.1 0.3
H22 -0.358 2.059 -1.849 -4.3 2.5 7.5
H23 0.564 0.713 -2.085 328.4 -282.4 -435.6
H24 -2.109 1.804 0.103 0.3 -1.7 -0.2
H25 -3.916 0.329 0.898 0.0 -0.1 0.3
H26 -3.924 -2.069 0.281 2.1 1.5 -0.9
H27 -2.124 -2.970 -1.161 0.1 0.3 0.2
H28 -0.309 -1.491 -1.946 1.1 -1.2 -0.9

C=C(C)[S@](C)=O

atom x y z Fx Fy Fz
C1 -1.153 0.614 1.364 -0.2 0.6 -0.6
C2 -0.696 0.002 0.276 -0.3 -0.4 0.0
C3 -0.829 -1.452 -0.056 -2.7 0.0 0.4
S4 0.046 1.043 -0.979 -3.1 -6.5 -4.3
C5 1.708 0.365 -0.850 -1.4 -223.8 -64.7
O6 0.118 2.421 -0.445 3.3 -1.3 1.9
H7 -1.670 0.059 2.135 0.8 -0.8 0.2
H8 -1.014 1.680 1.482 -0.3 0.2 -0.3
H9 -1.515 -1.931 0.639 0.3 0.2 -0.4
H10 0.131 -1.964 0.005 0.2 -0.4 0.6
H11 -1.213 -1.588 -1.068 0.4 -0.1 0.6
H12 1.710 -0.784 -1.185 0.9 248.8 71.5
H13 2.327 0.949 -1.525 1.5 -8.2 -5.0
H14 2.048 0.482 0.177 0.7 -8.3 -0.1

CC[C@H](O)/C=C\C(=O)[Si](C)(C)C

atom x y z Fx Fy Fz
C1 3.809 0.052 -2.795 80.1 313.3 60.4
C2 3.387 -0.629 -1.504 3.7 24.5 1.8
C3 2.173 0.024 -0.874 -2.2 4.1 3.1
O4 2.522 1.355 -0.532 -2.6 -1.1 3.3
C5 1.716 -0.738 0.348 4.5 -2.3 -1.6
C6 0.546 -0.568 0.984 -0.5 -0.3 1.9
C7 -0.504 0.388 0.574 -2.8 -1.0 1.2
O8 -0.238 1.394 -0.088 0.6 1.2 -0.6
Si9 -2.358 0.141 1.031 2.9 0.2 -0.1
C10 -2.609 -1.498 1.886 -1.8 1.3 0.8
C11 -3.288 0.219 -0.579 -1.9 -0.1 -0.9
C12 -2.814 1.563 2.144 0.7 2.2 0.1
H13 3.003 0.024 -3.528 2.2 17.8 2.5
H14 4.110 1.302 -2.573 -89.8 -371.9 -68.0
H15 4.677 -0.441 -3.232 5.1 17.9 3.7
H16 4.200 -0.601 -0.776 1.8 -1.2 0.6
H17 3.154 -1.681 -1.688 0.2 -1.3 -5.2
H18 1.352 0.038 -1.601 -0.3 -0.1 -1.1
H19 1.684 1.779 -0.304 0.6 -1.4 -0.1
H20 2.400 -1.488 0.735 -1.2 1.2 -0.7
H21 0.311 -1.202 1.832 -0.5 0.4 -0.9
H22 -2.105 -1.531 2.852 1.0 0.0 0.2
H23 -2.235 -2.324 1.281 0.7 -1.4 -1.2
H24 -3.672 -1.674 2.064 -0.4 0.1 0.6
H25 -3.041 -0.626 -1.223 0.3 0.2 0.0
H26 -3.037 1.136 -1.111 0.1 -0.3 0.3
H27 -4.365 0.206 -0.406 0.8 0.1 -0.2
H28 -2.579 2.512 1.658 -0.7 -2.2 0.9
H29 -2.271 1.522 3.088 0.0 0.0 -1.0
H30 -3.881 1.551 2.370 -0.9 0.4 0.1

NCCC[C@H](Cl)CCO

atom x y z Fx Fy Fz
N1 2.881 -2.255 0.946 -1.1 -0.6 -2.2
C2 1.816 -1.492 0.296 -2.6 -1.7 0.9
C3 0.543 -1.582 1.120 4.6 5.9 11.0
C4 -0.672 -0.965 0.440 101.7 281.5 476.9
C5 -0.542 0.497 0.055 3.2 8.1 10.1
Cl6 -0.162 1.485 1.518 0.7 2.3 0.0
C7 -1.806 1.029 -0.595 -1.4 -0.9 0.4
C8 -1.671 2.433 -1.138 -0.3 -1.8 2.9
O9 -0.653 2.408 -2.131 1.8 3.6 -2.5
H10 3.734 -2.195 0.408 0.6 0.0 0.6
H11 3.085 -1.853 1.852 -0.1 0.9 0.6
H12 2.078 -0.440 0.138 0.7 0.9 0.0
H13 1.641 -1.932 -0.688 1.4 -0.2 -1.0
H14 0.342 -2.636 1.321 -0.3 -0.1 -0.5
H15 0.705 -1.099 2.085 1.4 -2.1 0.1
H16 -1.549 -1.079 1.080 3.2 5.5 8.7
H17 -0.857 -1.445 -0.375 -112.7 -298.4 -504.4
H18 0.301 0.657 -0.611 -0.2 0.0 -0.3
H19 -2.628 0.991 0.123 0.6 0.0 -0.2
H20 -2.056 0.361 -1.423 0.0 -0.3 -0.3
H21 -2.624 2.748 -1.571 -0.8 0.8 -0.5
H22 -1.410 3.122 -0.332 0.1 -0.7 -1.0
H23 -0.472 3.308 -2.405 -0.4 -2.7 0.6

OB(O)[C@H]1C=CCOO1

atom x y z Fx Fy Fz
O1 -2.411 -1.598 -0.084 2.0 0.8 1.1
B2 -1.732 -0.432 0.092 0.2 4.0 -7.1
O3 -2.242 0.735 -0.366 0.3 -0.4 0.5
C4 -0.321 -0.519 0.830 21.5 196.1 -271.3
C5 0.751 -1.046 -0.078 0.5 6.1 -5.7
C6 1.688 -0.227 -0.550 3.1 -1.9 -2.0
C7 1.645 1.235 -0.231 -0.5 -1.7 2.1
O8 0.371 1.616 0.264 -0.6 0.1 4.3
O9 0.094 0.735 1.393 2.6 8.6 -8.9
H10 -3.224 -1.467 -0.577 -1.0 0.5 0.8
H11 -1.614 1.454 -0.235 -1.1 -0.7 -0.7
H12 -0.397 -1.110 1.639 -26.5 -211.3 286.9
H13 0.725 -2.094 -0.340 -0.1 -1.9 0.0
H14 2.490 -0.586 -1.180 -0.2 0.7 1.3
H15 2.420 1.520 0.485 -0.2 -0.2 0.0
H16 1.763 1.837 -1.132 -0.2 1.2 -1.4

C#CC/C(=N\CCOC)OC

atom x y z Fx Fy Fz
C1 0.380 -3.770 0.685 0.5 3.9 -2.8
C2 0.443 -2.780 0.001 -0.6 -2.2 1.9
C3 0.515 -1.565 -0.809 0.9 -0.7 -1.7
C4 1.183 -0.428 -0.064 3.6 -2.4 -2.1
N5 0.708 0.305 0.849 -0.4 0.1 2.5
C6 -0.661 0.093 1.279 6.5 6.4 -0.5
C7 -1.584 1.107 0.643 292.0 16.6 -132.1
O8 -1.692 0.816 -0.736 5.1 -4.1 -10.6
C9 -2.475 1.772 -1.408 -3.3 -0.6 -0.6
O10 2.446 -0.262 -0.505 -1.2 1.3 1.5
C11 3.189 0.765 0.148 -0.8 -2.4 0.5
H12 0.329 -4.645 1.283 -0.1 -1.8 1.1
H13 1.090 -1.761 -1.712 0.0 0.4 0.8
H14 -0.485 -1.250 -1.103 -1.2 0.3 0.0
H15 -0.696 0.237 2.360 0.2 -0.1 -0.5
H16 -1.036 -0.911 1.072 -1.0 -3.1 -0.7
H17 -2.494 1.064 1.075 -310.3 -16.8 145.9
H18 -1.180 2.116 0.781 8.5 1.5 -1.7
H19 -2.510 1.488 -2.456 -0.5 0.8 2.0
H20 -2.039 2.771 -1.320 1.0 0.8 -0.3
H21 -3.495 1.800 -1.009 0.8 0.6 -1.5
H22 4.173 0.742 -0.309 0.8 0.6 -0.8
H23 3.253 0.567 1.215 -0.1 0.0 -0.3
H24 2.714 1.731 0.000 -0.3 0.9 -0.2